# Tautomers (calculated, gas phase, 298.15 K, from a machine-learned potential, ±0.5 kcal/mol)

{"tautomer_a": "CC(=O)NCC(CO)=[N+]([O-])O", "tautomer_b": "CC(=O)NCC(CO)[N+](=O)[O-]", "delta_h_a_to_b_kcal_per_mol": -13.3, "delta_g_a_to_b_kcal_per_mol": -12.7}
{"tautomer_a": "C=C(O)NCC(CO)=[N+]([O-])O", "tautomer_b": "CC(=O)NCC(CO)[N+](=O)[O-]", "delta_h_a_to_b_kcal_per_mol": -41.6, "delta_g_a_to_b_kcal_per_mol": -41.5}
{"tautomer_a": "C=C(O)NCC(CO)[N+](=O)[O-]", "tautomer_b": "CC(=O)NCC(CO)[N+](=O)[O-]", "delta_h_a_to_b_kcal_per_mol": -28.9, "delta_g_a_to_b_kcal_per_mol": -29.5}
{"tautomer_a": "CC(O)=NCC(CO)=[N+]([O-])O", "tautomer_b": "CC(=O)NCC(CO)[N+](=O)[O-]", "delta_h_a_to_b_kcal_per_mol": -27.9, "delta_g_a_to_b_kcal_per_mol": -27.9}
{"tautomer_a": "CC(O)=NCC(N)CO", "tautomer_b": "CC(=O)NCC(N)CO", "delta_h_a_to_b_kcal_per_mol": -13.9, "delta_g_a_to_b_kcal_per_mol": -14.3}
{"tautomer_a": "C=C(O)NCC(N)CO", "tautomer_b": "CC(=O)NCC(N)CO", "delta_h_a_to_b_kcal_per_mol": -28.0, "delta_g_a_to_b_kcal_per_mol": -27.6}
{"tautomer_a": "C=C(O)OCC(C)CO", "tautomer_b": "CC(=O)OCC(C)CO", "delta_h_a_to_b_kcal_per_mol": -28.4, "delta_g_a_to_b_kcal_per_mol": -28.2}
{"tautomer_a": "C=C(O)OCC(CO)C(C)C", "tautomer_b": "CC(=O)OCC(CO)C(C)C", "delta_h_a_to_b_kcal_per_mol": -29.2, "delta_g_a_to_b_kcal_per_mol": -29.8}